A distorted molecule: calculated forces (kJ/mol/nm, ±9) and positions (nm); atoms in the order of the SMILES, hydrogens last

**N[C@H]1C=C1OC(F)(F)F**

Energy above the relaxed shape: 17.8 kJ/mol

N1: force (1785, 88, 933); at (0.1810, 0.0594, -0.1526)
C2: force (-660, -1513, -614); at (0.1234, 0.0923, -0.0222)
C3: force (-97, -155, 47); at (-0.0213, 0.1282, -0.0136)
C4: force (1730, 1348, -358); at (0.0082, 0.0104, 0.0316)
O5: force (-338, -79, 62); at (-0.0229, -0.1077, 0.0845)
C6: force (-969, -1222, 150); at (-0.1562, -0.1234, 0.1005)
F7: force (120, 771, 0); at (-0.2124, -0.0347, 0.1796)
F8: force (319, 334, 7); at (-0.2232, -0.1250, -0.0148)
F9: force (112, -616, 135); at (-0.1739, -0.2405, 0.1574)
H10: force (-1397, 610, -380); at (0.2728, 0.0103, -0.1381)
H11: force (-215, -179, 139); at (0.1218, 0.0036, -0.2116)
H12: force (97, 149, 19); at (0.1961, 0.1352, 0.0451)
H13: force (-485, 463, -141); at (-0.0934, 0.2005, -0.0406)

Bond to hydrogen, length, relaxed length, force on H away from its neighbour:
N1–H10 0.1051 0.1011 -1557
N1–H11 0.1005 0.1011 144
C2–H12 0.1080 0.1087 136
C3–H13 0.1056 0.1073 684